Bonds broken and formed, computed (gas phase, 298.15 K, bond dissociation enthalpies in kJ/mol, ±2 kJ/mol):

CCCOc1cccc(N(C)C)c1 + [H][H] (hydrogen) → CCOc1cccc(N(C)C)c1 + C (methane)
Broken: C-C in CCCOc1cccc(N(C)C)c1 379.4, H-H in [H][H] (hydrogen) 435.4
Formed: C-H in CCOc1cccc(N(C)C)c1 429.7, C-H in C (methane) 438.0
ΔH = 814.8 - 867.7 = -52.9 kJ/mol

CCOc1cccc(C#N)c1 + C (methane) → CCOc1cccc(C)c1 + C#N (hydrogen cyanide)
Broken: C-C in CCOc1cccc(C#N)c1 559.8, C-H in C (methane) 438.0
Formed: C-C in CCOc1cccc(C)c1 430.5, C-H in C#N (hydrogen cyanide) 528.3
ΔH = 997.8 - 958.8 = 39.0 kJ/mol

CCOc1cccc(C(C)(C)C)c1 + F (hydrogen fluoride) → CCOc1cccc(F)c1 + CC(C)C (isobutane)
Broken: C-C in CCOc1cccc(C(C)(C)C)c1 410.5, F-H in F (hydrogen fluoride) 570.3
Formed: C-F in CCOc1cccc(F)c1 529.2, C-H in CC(C)C (isobutane) 404.9
ΔH = 980.8 - 934.1 = 46.7 kJ/mol

CCOc1cccc(C(N)=O)c1 + Cl (hydrogen chloride) → NCl + CCOc1cccc(C=O)c1
Broken: N-C in CCOc1cccc(C(N)=O)c1 410.4, Cl-H in Cl (hydrogen chloride) 431.1
Formed: N-Cl in NCl 256.4, C-H in CCOc1cccc(C=O)c1 381.7
ΔH = 841.5 - 638.1 = 203.4 kJ/mol